Distorted molecules, calculated positions (nm) and forces (kJ/mol/nm, ±9). Atoms in the order of the SMILES, hydrogens last

## N#CCC1=CC(=O)C=CC1=O

Energy above the relaxed shape: 141.6 kJ/mol

atom  x (nm)   y (nm)   z (nm)   Fx (kJ/mol/nm)  Fy (kJ/mol/nm)  Fz (kJ/mol/nm)
N1    0.1983   -0.2705  -0.1881  5486            -5283           -264
C2    0.1186   -0.1953  -0.1791  -5557           5218            -217
C3    0.0192   -0.0906  -0.1872  -544            2790            1659
C4    -0.0001  -0.0148  -0.0458  3044            -3061           52
C5    0.0723   -0.0544  0.0656   -1869           1105            -1064
C6    0.0492   0.0104   0.2000   -2613           933             -7918
O7    0.1089   -0.0136  0.2923   5052            -2681           7577
C8    -0.0426  0.1159   0.2000   -5032           4391            -2292
C9    -0.1173  0.1595   0.0864   2001            -1358           2201
C10   -0.0930  0.0938   -0.0417  -1168           -40             -540
O11   -0.1563  0.1189   -0.1438  -121            542             143
H12   0.0438   -0.0108  -0.2609  397             -663            452
H13   -0.0798  -0.1172  -0.2204  -200            -787            60
H14   0.1436   -0.1325  0.0653   559             -734            -208
H15   -0.0653  0.1729   0.2906   388             -567            -6
H16   -0.1950  0.2344   0.0847   177             195             366

## C=C[C@H]1C[C@H]1/C=C/[C@@H]1CO1

Energy above the relaxed shape: 576.0 kJ/mol

atom  x (nm)   y (nm)   z (nm)   Fx (kJ/mol/nm)  Fy (kJ/mol/nm)  Fz (kJ/mol/nm)
C1    -0.1934  0.2651   -0.0755  578             289             71
C2    -0.0767  0.1983   -0.0682  -4855           -1303           -6979
C3    -0.0462  0.0989   -0.1870  8422            1751            9492
C4    0.1178   0.0887   -0.2117  -6420           -2317           2200
C5    0.0347   -0.0218  -0.1347  -1555           -1783           -5832
C6    0.0691   -0.0580  -0.0021  -185            6780            -1342
C7    0.0390   -0.1655  0.0491   -514            -10429          -2403
C8    0.0781   -0.2047  0.1745   179             -2278           9301
C9    -0.0204  -0.1614  0.2940   7658            -5131           2658
O10   0.1168   -0.1008  0.2763   -1932           -926            -1509
H11   -0.2515  0.2516   -0.1664  -395            349             391
H12   -0.2192  0.3385   0.0033   -147            -593            -732
H13   -0.0302  0.2167   0.0134   4000            355             4771
H14   -0.1114  0.0954   -0.2547  -4636           -587            -5237
H15   0.1638   0.1296   -0.1320  2273            2117            1249
H16   0.1396   0.0642   -0.3060  1642            -393            -2981
H17   -0.0035  -0.1223  -0.2017  1462            2586            1754
H18   0.0887   0.0133   0.0766   730             856             -338
H19   0.0233   -0.2709  -0.0243  -137            3063            1879
H20   0.1313   -0.3081  0.2198   -1309           2542            -2363
H21   -0.0118  -0.2310  0.4000   -972            2068            -3196
H22   -0.0921  -0.1011  0.2674   -3887           2983            -852

## C=C[C@H](OC/C=C/OC)C(=O)O

Energy above the relaxed shape: 34.3 kJ/mol

atom  x (nm)   y (nm)   z (nm)   Fx (kJ/mol/nm)  Fy (kJ/mol/nm)  Fz (kJ/mol/nm)
C1    -0.0570  -0.2645  -0.0950  -15             -31             2
C2    0.0449   -0.2274  -0.1719  30              20              -29
C3    0.0954   -0.0859  -0.1803  -31             25              18
O4    0.0306   0.0016   -0.0904  20              -62             -116
C5    0.0912   0.0039   0.0394   -43             145             118
C6    0.0135   0.0950   0.1272   375             -215            -431
C7    -0.0547  0.0458   0.2313   2787            -2291           -3402
O8    -0.1233  0.1078   0.3135   -3740           4048            4319
C9    -0.1384  0.2531   0.3006   431             -887            -427
C10   0.0758   -0.0330  -0.3226  3               -21             13
O11   0.1219   -0.0888  -0.4181  3               2               -17
O12   0.0042   0.0793   -0.3313  -10             13              4
H13   -0.1094  -0.1928  -0.0333  1               7               6
H14   -0.0906  -0.3671  -0.0934  3               13              0
H15   0.0962   -0.2982  -0.2358  -12             -1              9
H16   0.2036   -0.0847  -0.1627  7               -1              0
H17   0.1945   0.0379   0.0280   21              -20             -41
H18   0.0928   -0.0973  0.0807   -6              -5              3
H19   0.0136   0.2003   0.1034   1               4               8
H20   -0.0543  -0.0600  0.2537   157             -209            -173
H21   -0.2019  0.2911   0.3798   11              -446            94
H22   -0.0399  0.2994   0.3066   -28             -45             0
H23   -0.1830  0.2752   0.2035   25              -31             43
H24   -0.0195  0.1040   -0.2404  8               -14             1

## C=C[C@H](OC/C=C\C(F)F)[S@@](C)=O

Energy above the relaxed shape: 16.4 kJ/mol

atom  x (nm)   y (nm)   z (nm)   Fx (kJ/mol/nm)  Fy (kJ/mol/nm)  Fz (kJ/mol/nm)
C1    -0.2839  -0.1599  0.0587   1607            -1958           65
C2    -0.2409  -0.0353  0.0405   115             -92             -3
C3    -0.0974  0.0019   0.0235   15              -10             -15
O4    -0.0157  -0.1107  0.0262   34              7               -7
C5    0.1140   -0.0933  -0.0339  -27             -21             -15
C6    0.1027   -0.0693  -0.1811  10              3               29
C7    0.1437   0.0395   -0.2464  -8              6               -36
C8    0.2060   0.1598   -0.1841  34              4               25
F9    0.3381   0.1655   -0.2182  -24             0               5
F10   0.1475   0.2708   -0.2375  -5              -4              -4
S11   -0.0543  0.1274   0.1536   1               9               7
C12   -0.0431  0.0124   0.2902   -6              -24             21
O13   0.0846   0.1731   0.1246   -2              -4              -1
H14   -0.3893  -0.1805  0.0703   23              -78             7
H15   -0.2079  -0.2512  0.0614   -1742           2114            -69
H16   -0.3107  0.0474   0.0377   -35             7               2
H17   -0.0833  0.0599   -0.0685  -5              3               5
H18   0.1642   -0.1883  -0.0161  -6              10              4
H19   0.1683   -0.0146  0.0174   12              17              4
H20   0.0565   -0.1492  -0.2380  -5              -13             -2
H21   0.1329   0.0459   -0.3540  4               4               14
H22   0.1976   0.1666   -0.0759  1               0               -16
H23   -0.1403  -0.0341  0.3060   15              15              -7
H24   -0.0141  0.0708   0.3771   -1              0               -12
H25   0.0322   -0.0624  0.2667   -4              6               1

## CC(=O)O/C=C/C=C/C=C/P(C)C

Energy above the relaxed shape: 122.5 kJ/mol

atom  x (nm)   y (nm)   z (nm)   Fx (kJ/mol/nm)  Fy (kJ/mol/nm)  Fz (kJ/mol/nm)
C1    0.3455   -0.3808  0.4490   -20             -8              -4
C2    0.3430   -0.2551  0.3679   65              6               22
O3    0.4289   -0.1716  0.3638   -26             -14             -1
O4    0.2262   -0.2469  0.2979   -55             50              -54
C5    0.2076   -0.1346  0.2205   30              15              -4
C6    0.0977   -0.1244  0.1451   -98             -5              -47
C7    0.0725   -0.0092  0.0618   70              342             -161
C8    -0.0358  0.0037   -0.0173  -804            -3180           1319
C9    -0.0737  0.1032   -0.1023  7958            6172            1861
C10   -0.1645  0.1332   -0.1836  -4680           -518            -2951
P11   -0.1866  0.2794   -0.2879  166             77              69
C12   -0.2169  0.1955   -0.4488  0               -33             41
C13   -0.3612  0.3194   -0.2457  13              -76             34
H14   0.4442   -0.3941  0.4917   10              2               5
H15   0.2716   -0.3732  0.5286   0               0               -2
H16   0.3186   -0.4659  0.3869   9               8               3
H17   0.2860   -0.0605  0.2263   -6              -13             7
H18   0.0255   -0.2050  0.1458   -4              -1              -1
H19   0.1461   0.0706   0.0635   -18             29              -30
H20   -0.1097  -0.0758  -0.0200  103             -602            432
H21   0.0153   0.1984   -0.0973  -2087           -2324           -67
H22   -0.2387  0.0536   -0.1880  -666            54              -493
H23   -0.2498  0.2691   -0.5221  8               17              27
H24   -0.1243  0.1509   -0.4846  15              -7              -7
H25   -0.2929  0.1178   -0.4403  -4              -12             1
H26   -0.3985  0.3946   -0.3153  25              7               -9
H27   -0.4254  0.2313   -0.2514  3               13              4
H28   -0.3659  0.3606   -0.1451  -4              2               3

## O=CC[C@H](Cl)C(=O)O

Energy above the relaxed shape: 22.7 kJ/mol

atom  x (nm)   y (nm)   z (nm)   Fx (kJ/mol/nm)  Fy (kJ/mol/nm)  Fz (kJ/mol/nm)
O1    -0.1153  -0.1073  0.1406   42              715             2156
C2    -0.1138  -0.1433  0.0281   -110            -158            -1552
C3    -0.0695  -0.0592  -0.0860  3058            -75             1184
C4    -0.0148  0.0730   -0.0349  -669            1113            -304
Cl5   0.0286   0.1800   -0.1748  -161            -174            149
C6    0.1117   0.0612   0.0444   211             -338            1253
O7    0.1846   -0.0331  0.0399   535             -725            -514
O8    0.1317   0.1612   0.1314   -953            798             -524
H9    -0.1465  -0.2413  0.0005   -343            -1077           -212
H10   0.0130   -0.1146  -0.1371  -572            359             233
H11   -0.1451  -0.0441  -0.1540  -1755           320             -1507
H12   -0.0893  0.1296   0.0241   395             -373            -352
H13   0.2146   0.1498   0.1778   322             -386            -12